# Car of single atoms of C and N, C22N4, calculated

Start (Å):
C -4.47 0.04 0.03
C -3.25 0.06 0.04
C -1.89 0.03 -0.08
C -0.66 0.05 -0.02
C 0.85 -0.08 0.08
C 2.16 0.04 0.01
C 3.52 -0.02 0.03
C 4.53 0.29 0.16
C 4.57 1.56 0.02
C 3.38 1.65 0.02
C 2.21 2.01 -0.05
C 1.50 3.20 0.06
C 0.40 3.60 -0.02
C -0.74 3.64 -0.02
C -1.97 3.31 0.01
C -2.58 2.18 0.03
C -3.73 1.76 -0.07
C -4.57 1.38 0.05
N -1.36 -1.38 0.08
N -4.12 -1.36 -0.08
N -3.31 -2.44 -0.01
N -2.11 -2.47 0.01
C 3.94 -1.34 -0.02
C 1.39 -1.34 -0.07
C 2.17 -2.49 -0.05
C 3.31 -2.39 0.07

Relaxed: C22N4
Energy released: 4109 kJ/mol, ±2%

Heated to 2200 K, 1.5 ps at each temperature: C22 and 2 N2

# House of single atoms of F and Li, Li8F8

Start (Å):
F (-4.01, 0.12, 0.07); Li (-2.06, 0.08, -0.14); F (-0.18, -0.03, 0.15); Li (1.68, -0.08, 0.05); F (3.41, 0.03, -0.09); Li (3.96, 1.39, -0.03); F (3.99, 3.28, 0.03); Li (4.05, 5.03, -0.01); F (2.72, 6.48, 0.03); Li (1.49, 7.87, -0.12); F (0.07, 9.25, 0.00); Li (-1.19, 8.25, -0.01); F (-2.34, 6.76, -0.20); Li (-3.90, 5.47, 0.00); F (-3.88, 3.75, 0.03); Li (-3.97, 1.84, 0.04)

Relaxed: Li8F8
Energy released: 3.0 eV, ±2%

# Ladder of single atoms of H, O and Si, Si5H4O7

Start (Å):
O (-0.09, -0.01, -0.02); Si (0.00, 1.41, -0.08); Si (-0.01, 2.63, -0.03); Si (-0.04, 4.00, 0.06); O (0.02, 5.53, 0.09); Si (-0.12, 6.76, -0.06); O (0.01, 8.12, 0.13); H (2.94, 1.29, -0.02); Si (2.82, 2.66, 0.03); O (2.91, 4.07, -0.07); H (2.88, 5.47, 0.00); O (2.80, 6.79, 0.06); O (2.78, 8.17, -0.04); O (1.39, 1.44, 0.01); H (1.38, 4.26, 0.07); H (1.36, 6.91, 0.08)

Relaxed: Si5H4O5 and O2 (oxygen)
Energy released: 1594 kcal/mol, ±2%